**Calculated enthalpies of isomers (gas phase, 298.15 K)**

**C5H12O2Si (±0.18 kcal/mol)**

isomer: relative enthalpy (kcal/mol)
- C[Si](C)(C)[C@@H]1O[C@@H]1O: 0.5
- C[Si](C)(C)[C@@H]1O[C@H]1O: 0.0

**C6H11N2OPS (±0.5 kcal/mol)**

- CP(C)CCOc1ncns1: 4.1
- CSC[P@@](C)Cc1nnco1: 16.4
- C[P@@](CCCO)c1ncns1: 0.0
- CP(C)[C@@H](O)Cc1nncs1: 13.6

**C9H14N6 (±0.2 kcal/mol)**

- N#C[C@@H]1CC[C@H]1NCc1cc(NN)[nH]n1: 0.7
- N#C[C@@H]1CC[C@@H]1NCc1cc(NN)[nH]n1: 0.0

**C8H7Br (±0.4 kcal/mol)**

- Brc1ccc2c(c1)CC2: 12.3
- C=Cc1ccccc1Br: 0.7
- C#C/C=C/C=C/C=C\Br: 59.4
- C=Cc1ccc(Br)cc1: 0.0
- C#C[C@H]1C=C[C@H](Br)C=C1: 48.8

**C14H19N3O2 (±0.3 kcal/mol)**

- C=C[C@@H]1C[C@H](OCc2cnccc2C(C)=O)[C@@H](N)N1: 0.5
- C=C[C@@H]1C[C@@H](OCc2cnccc2C(C)=O)[C@@H](N)N1: 1.3
- C=C[C@@H]1C[C@@H](OCc2cnccc2C(C)=O)[C@H](N)N1: 0.0
- C=C[C@@H]1C[C@H](OCc2cnccc2C(C)=O)[C@H](N)N1: 1.0

**C7H15NO3 (±0.5 kcal/mol)**

- COCC(=O)N(C)CCCO: 18.1
- COC(CCN)(OC)[C@@H]1CO1: 52.2
- COC(C=O)(CN(C)C)OC: 43.8
- CN(CCCO)C(=O)CCO: 0.0
- COC(CN)(C[C@@H]1CO1)OC: 50.1
- COCCC(=O)N(C)CCO: 14.3
- COCN(C)C(=O)CCCO: 11.6
- COC(CN)(CC(C)=O)OC: 21.4

**C10H17F3O (±0.2 kcal/mol)**

- C[C@@H]1CCCC[C@H](OC(F)(F)F)CC1: 0.0
- C[C@@H]1CCCC[C@@H](OC(F)(F)F)CC1: 0.0

**C12H18BNO3 (±0.7 kcal/mol)**

- N[C@@H]1CCc2c(B(O)O)ccc(CCO)c2C1: 24.9
- OB(O)O[C@@H](c1ccncc1)C1CCCCC1: 0.0